Isomers (computed, gas phase, 298.15 K, ±3 kJ/mol):

C17H26Si

isomer,relative enthalpy (kJ/mol)
C=C[C@@H](C[C@@H](C=C)[Si](C)(C)C)c1ccc(C)cc1,0
C=C[C@H](Cc1ccccc1)C[C@H](C=C)[Si](C)(C)C,7

C8H17NO2S2

isomer,relative enthalpy (kJ/mol)
CCS[C@H]1CCCC[C@H]1S(N)(=O)=O,0
CC(C)[C@]1(S(N)(=O)=O)CCCCS1,23
CC(C)(C)[C@H]1NCS[C@@H]1S(C)(=O)=O,48